Conformers (calculated, gas phase, atoms numbered as in the SMILES, hydrogens last, machine-learned potential, ±0.004 eV)

**CO[C@](O)(CC(C)C)C1CCC1**

| conformer | shape | ΔE (eV) |
| --- | --- | --- |
| 1 | C1-O2-C3-O4 -66°; O2-C3-O4-H16 -63°; O2-C3-C5-C6 -74°; C3-C5-C6-C7 -174°; O2-C3-C9-C10 173° | 0.000 |
| 2 | C1-O2-C3-O4 61°; O2-C3-O4-H16 66°; O2-C3-C5-C6 -176°; C3-C5-C6-C7 95°; O2-C3-C9-C10 52° | 0.024 |
| 3 | C1-O2-C3-O4 -65°; O2-C3-O4-H16 -64°; O2-C3-C5-C6 -58°; C3-C5-C6-C7 146°; O2-C3-C9-C10 -79° | 0.036 |
| 4 | C1-O2-C3-O4 -63°; O2-C3-O4-H16 -65°; O2-C3-C5-C6 72°; C3-C5-C6-C7 172°; O2-C3-C9-C10 175° | 0.040 |
| 5 | C1-O2-C3-O4 64°; O2-C3-O4-H16 57°; O2-C3-C5-C6 -166°; C3-C5-C6-C7 -68°; O2-C3-C9-C10 -159° | 0.042 |

**O=C(CO)NCCF**

| conformer | shape | ΔE (eV) |
| --- | --- | --- |
| 1 | O1-C2-C3-O4 1°; C2-C3-O4-H11 -2°; O1-C2-N5-C6 -6°; C2-N5-C6-C7 -86°; N5-C6-C7-F8 -63°; hydrogen bond O4-H···O1 1.99 Å | 0.000 |
| 2 | O1-C2-C3-O4 180°; C2-C3-O4-H11 -177°; O1-C2-N5-C6 -3°; C2-N5-C6-C7 -85°; N5-C6-C7-F8 -65° | 0.030 |
| 3 | O1-C2-C3-O4 -170°; C2-C3-O4-H11 89°; O1-C2-N5-C6 4°; C2-N5-C6-C7 87°; N5-C6-C7-F8 63° | 0.030 |

**OB(O)[C@H]1C[C@H]2[C@@H](C1)OC[C@H]2S**

| conformer | shape | ΔE (eV) |
| --- | --- | --- |
| 1 | H13-O1-B2-O3 0°; O1-B2-O3-H14 180°; O1-B2-C4-C5 -43°; C10-C11-S12-H25 -75° | 0.000 |
| 2 | H13-O1-B2-O3 0°; O1-B2-O3-H14 0°; O1-B2-C4-C5 -53°; C10-C11-S12-H25 47° | 0.116 |
| 3 | H13-O1-B2-O3 -180°; O1-B2-O3-H14 -180°; O1-B2-C4-C5 26°; C10-C11-S12-H25 -70° | 0.130 |
| 4 | H13-O1-B2-O3 -1°; O1-B2-O3-H14 1°; O1-B2-C4-C5 -70°; C10-C11-S12-H25 -167° | 0.145 |
| 5 | H13-O1-B2-O3 0°; O1-B2-O3-H14 -1°; O1-B2-C4-C5 -179°; C10-C11-S12-H25 -73° | 0.161 |

**OB(O)[C@H]1C[C@H]2[C@@H](S)CO[C@@H]2C1**

| conformer | shape | ΔE (eV) |
| --- | --- | --- |
| 1 | H13-O1-B2-O3 -1°; O1-B2-O3-H14 -180°; O1-B2-C4-C5 -103°; C6-C7-S8-H20 -73° | 0.000 |
| 2 | H13-O1-B2-O3 -179°; O1-B2-O3-H14 -1°; O1-B2-C4-C5 -162°; C6-C7-S8-H20 168° | 0.029 |
| 3 | H13-O1-B2-O3 0°; O1-B2-O3-H14 1°; O1-B2-C4-C5 45°; C6-C7-S8-H20 -70° | 0.104 |
| 4 | H13-O1-B2-O3 -1°; O1-B2-O3-H14 0°; O1-B2-C4-C5 132°; C6-C7-S8-H20 57° | 0.132 |
| 5 | H13-O1-B2-O3 -1°; O1-B2-O3-H14 1°; O1-B2-C4-C5 -106°; C6-C7-S8-H20 165° | 0.132 |

**C=CC[C@](O)(OC)[N+](=O)[O-]**

| conformer | shape | ΔE (eV) |
| --- | --- | --- |
| 1 | C1-C2-C3-C4 -113°; C2-C3-C4-O5 -57°; C3-C4-O5-H16 123°; C3-C4-O6-C7 178°; C3-C4-N8-O9 57°; hydrogen bond O5-H···O10 1.87 Å | 0.000 |
| 2 | C1-C2-C3-C4 122°; C2-C3-C4-O5 -176°; C3-C4-O5-H16 83°; C3-C4-O6-C7 175°; C3-C4-N8-O9 -86°; hydrogen bond O5-H···O9 2.02 Å | 0.053 |
| 3 | C1-C2-C3-C4 122°; C2-C3-C4-O5 57°; C3-C4-O5-H16 125°; C3-C4-O6-C7 177°; C3-C4-N8-O9 -126°; hydrogen bond O5-H···O9 1.87 Å | 0.064 |
| 4 | C1-C2-C3-C4 -117°; C2-C3-C4-O5 63°; C3-C4-O5-H16 120°; C3-C4-O6-C7 178°; C3-C4-N8-O9 -122°; hydrogen bond O5-H···O9 1.87 Å | 0.064 |
| 5 | C1-C2-C3-C4 -120°; C2-C3-C4-O5 179°; C3-C4-O5-H16 86°; C3-C4-O6-C7 175°; C3-C4-N8-O9 -90°; hydrogen bond O5-H···O9 1.98 Å | 0.093 |

**C#C/C(=N/O)N[C@H](C(=O)C(C)(C)C)c1cc(/C(N)=N/O)c(F)nn1**

| conformer | shape | ΔE (eV) |
| --- | --- | --- |
| 1 | C3-N4-O5-H26 -177°; C2-C3-N6-C7 -28°; C3-N6-C7-C8 -100°; N6-C7-C8-O9 -32°; C7-C8-C10-C11 -81° | 0.000 |
| 2 | C3-N4-O5-H26 -178°; C2-C3-N6-C7 -25°; C3-N6-C7-C8 -116°; N6-C7-C8-O9 -25°; C7-C8-C10-C11 -85° | 0.006 |
| 3 | C3-N4-O5-H26 -179°; C2-C3-N6-C7 15°; C3-N6-C7-C8 -155°; N6-C7-C8-O9 -17°; C7-C8-C10-C11 -93° | 0.033 |
| 4 | C3-N4-O5-H26 176°; C2-C3-N6-C7 25°; C3-N6-C7-C8 -150°; N6-C7-C8-O9 -127°; C7-C8-C10-C11 -90° | 0.075 |
| 5 | C3-N4-O5-H26 172°; C2-C3-N6-C7 -136°; C3-N6-C7-C8 172°; N6-C7-C8-O9 -16°; C7-C8-C10-C11 -89° | 0.141 |